Torsional energies, computed (gas phase, the rest relaxed at each angle, atoms numbered as in the SMILES, hydrogens last, from a machine-learned potential, ±0.4 kJ/mol):

CSc1nccc(P(C)C)n1

C1-S2-C3-N4 angle (degrees): relative energy (kJ/mol)
- 0: 0
- 60: 23
- 120: 24
- 180: 0
- 240: 24
- 300: 23

C=C(C)/N=C/C=C/F

N4-C5-C6-C7 angle (degrees): relative energy (kJ/mol)
- 0: 9
- 60: 19
- 120: 24
- 180: 0
- 240: 24
- 300: 19